Distorted molecules, computed positions (Å) and forces (eV/Å, ±0.009). Atoms in the order of the SMILES, hydrogens last

**Nc1ccc([C@@H](O)[C@@H](O)C=O)cc1**

Energy above the relaxed shape: 0.151 eV

{"atoms": ["N", "C", "C", "C", "C", "C", "O", "C", "O", "C", "O", "C", "C", "H", "H", "H", "H", "H", "H", "H", "H", "H", "H", "H"],
 "positions": [[-3.461, -0.921, 1.993], [-2.278, -0.472, 1.404], [-1.038, -0.896, 1.882], [0.14, -0.401, 1.337], [0.109, 0.531, 0.304], [1.372, 1.053, -0.326], [2.481, 0.72, 0.479], [1.59, 0.485, -1.735], [2.773, 1.029, -2.26], [1.687, -1.023, -1.719], [2.644, -1.588, -2.198], [-1.131, 0.961, -0.165], [-2.311, 0.468, 0.372], [-4.265, -0.893, 1.389], [-3.382, -1.811, 2.456], [-0.995, -1.611, 2.693], [1.093, -0.731, 1.722], [1.299, 2.14, -0.438], [3.261, 0.983, -0.021], [0.639, 0.778, -2.418], [3.281, 0.276, -2.595], [0.853, -1.577, -1.271], [-1.182, 1.701, -0.954], [-3.265, 0.823, 0.001]],
 "forces": [[-0.007, -0.008, 0.004], [0.011, 0.001, -0.01], [-0.012, 0.012, -0.008], [-0.004, 0.009, -0.008], [-0.001, -0.015, 0.025], [-0.087, 0.085, -0.089], [0.012, -0.013, -0.04], [-1.602, 0.598, -1.278], [-0.153, -0.024, 0.052], [-0.067, 0.007, -0.096], [-0.011, 0.032, 0.011], [-0.007, 0.003, -0.003], [-0.019, 0.0, 0.007], [0.004, 0.006, -0.001], [0.0, -0.002, 0.0], [0.0, -0.007, 0.006], [0.006, -0.003, 0.0], [0.007, -0.013, 0.008], [-0.014, -0.002, 0.012], [1.926, -0.657, 1.416], [-0.004, -0.021, -0.025], [0.004, 0.017, 0.011], [0.003, 0.001, 0.001], [0.017, -0.004, 0.005]]}

**NCCC(O)(O)c1ccccc1**

Energy above the relaxed shape: 0.323 eV

{"atoms": ["N", "C", "C", "C", "O", "O", "C", "C", "C", "C", "C", "C", "H", "H", "H", "H", "H", "H", "H", "H", "H", "H", "H", "H", "H"],
 "positions": [[-1.815, -2.807, 0.996], [-2.201, -1.402, 1.17], [-1.409, -0.446, 0.297], [0.063, -0.469, 0.625], [0.133, -0.033, 2.012], [0.645, -1.679, 0.466], [0.771, 0.566, -0.264], [0.664, 1.937, 0.02], [1.296, 2.888, -0.816], [2.051, 2.449, -1.874], [2.129, 1.086, -2.2], [1.534, 0.176, -1.375], [-2.212, -3.399, 1.697], [-2.171, -3.111, 0.1], [-3.301, -1.274, 0.963], [-2.058, -1.089, 2.212], [-1.522, -0.734, -0.735], [-1.822, 0.539, 0.417], [1.057, -0.108, 2.225], [0.023, -2.306, 0.758], [0.104, 2.272, 0.872], [1.22, 3.937, -0.569], [2.509, 3.187, -2.548], [2.76, 0.719, -3.012], [1.622, -0.937, -1.563]],
 "forces": [[0.516, 0.474, -0.503], [-1.581, 0.354, 0.555], [-0.403, -1.123, 0.186], [0.067, 2.43, 0.442], [-0.316, -0.297, -0.845], [1.892, 0.525, -0.844], [0.317, 0.493, 0.228], [0.361, -0.121, -0.755], [-0.495, -0.774, 1.167], [0.318, 0.302, -1.644], [0.908, 0.651, -0.063], [-0.751, -2.477, 0.508], [-0.232, -0.147, 0.328], [0.053, -0.219, 0.003], [0.874, 0.071, 0.104], [0.071, -0.354, -0.215], [-0.023, -0.023, -0.565], [0.008, 0.489, 0.064], [0.48, 0.022, 0.285], [-1.451, -1.799, 0.694], [-0.164, 0.012, 0.248], [0.002, 0.027, -0.102], [-0.073, -0.403, 0.433], [-0.326, 0.354, 0.131], [-0.055, 1.533, 0.163]]}

**methyl azide (CN=[N+]=[N-])**

Energy above the relaxed shape: 0.571 eV

{"atoms": ["C", "N", "N", "N", "H", "H", "H"],
 "positions": [[-0.617, -0.408, -0.379], [0.447, -0.447, 0.634], [1.088, 0.601, 0.726], [1.691, 1.437, 0.888], [-1.348, 0.367, -0.155], [-1.106, -1.375, -0.351], [-0.207, -0.245, -1.376]],
 "forces": [[0.169, 0.053, 0.093], [-0.431, -0.736, -0.051], [-7.723, -10.586, -2.112], [8.076, 11.226, 2.137], [-0.068, 0.022, -0.024], [0.014, 0.028, -0.002], [-0.035, -0.007, -0.041]]}

**N#Cc1ccc(CC(=O)O/N=C/CO)cc1**

Energy above the relaxed shape: 0.543 eV

{"atoms": ["N", "C", "C", "C", "C", "C", "C", "C", "O", "O", "N", "C", "C", "O", "C", "C", "H", "H", "H", "H", "H", "H", "H", "H", "H", "H"],
 "positions": [[-3.324, 5.019, -0.673], [-2.975, 3.915, -0.636], [-2.603, 2.606, -0.485], [-1.945, 1.977, -1.72], [-1.53, 0.654, -1.677], [-1.71, -0.109, -0.527], [-1.247, -1.546, -0.477], [-0.125, -1.685, 0.524], [-0.252, -1.901, 1.691], [1.066, -1.476, -0.117], [2.16, -1.483, 0.774], [3.24, -1.284, 0.137], [4.511, -1.253, 0.918], [4.33, -1.448, 2.294], [-2.306, 0.471, 0.593], [-2.721, 1.793, 0.564], [-1.808, 2.569, -2.614], [-1.062, 0.212, -2.546], [-2.055, -2.193, -0.141], [-0.912, -1.868, -1.459], [3.261, -1.139, -0.94], [4.997, -0.289, 0.74], [5.177, -2.024, 0.515], [3.391, -1.586, 2.452], [-2.433, -0.115, 1.494], [-3.182, 2.244, 1.43]],
 "forces": [[0.036, 0.157, -0.228], [-0.941, 2.081, 0.697], [3.1, -3.046, -5.734], [-1.073, 0.694, 2.318], [-0.217, 0.964, -0.252], [-0.251, -0.101, 0.778], [-0.04, -0.012, 0.01], [0.002, -0.008, 0.092], [0.01, 0.015, -0.091], [-0.014, 0.001, 0.001], [0.025, 0.001, -0.007], [-0.02, -0.009, 0.009], [0.029, -0.01, 0.002], [0.012, -0.002, -0.004], [0.39, -0.592, -0.519], [-0.941, -0.015, 2.563], [-0.057, 0.092, 0.065], [-0.003, 0.022, -0.021], [0.025, 0.012, -0.008], [0.002, -0.008, -0.01], [-0.001, 0.003, -0.001], [0.0, 0.001, 0.001], [-0.013, 0.012, 0.002], [-0.019, 0.001, 0.004], [-0.012, 0.042, -0.013], [-0.03, -0.296, 0.348]]}